Vibrations of COCNC(=O)c1cccc(C(C)=O)c1, C11H13NO3, calculated (gas phase, harmonic):

Harmonic vibrations (cm^-1): 18, 36, 51, 84, 100, 124, 147, 170, 179, 211, 242, 301, 322, 354, 397, 404, 426, 462, 498, 505, 594, 604, 609, 670, 699, 757, 766, 830, 865, 936, 948, 958, 982, 1014, 1015, 1039, 1048, 1104, 1106, 1120, 1157, 1173, 1184, 1189, 1233, 1274, 1317, 1318, 1349, 1352, 1394, 1428, 1464, 1478, 1481, 1488, 1499, 1499, 1513, 1514, 1562, 1633, 1648, 1738, 1747, 3020, 3047, 3068, 3086, 3118, 3140, 3150, 3168, 3192, 3193, 3207, 3216, 3661
Zero-point energy: 595.7 kJ/mol
Entropy at 298.15 K (vibrations below 60 cm^-1 counted as 60): 512.6 J/(mol K)
Rotational constants (GHz): 1.062, 0.311, 0.255